Bond dissociation enthalpies, calculated (gas phase, 298.15 K, some bonds left out, machine-learned potential, ±0.6 kcal/mol)

CC(C)(C)CNC(=O)CC=O:

| bond | radicals formed | bond dissociation enthalpy (kcal/mol) |
| --- | --- | --- |
| N-H | CC(C)(C)C[N]C(=O)CC=O + hydrogen atom, [H] | 109.4 |
| C-H | [CH2]C(C)(C)CNC(=O)CC=O + hydrogen atom, [H] | 102.3 |
| C-N | [CH2]C(C)(C)C + [NH]C(=O)CC=O | 99.9 |
| C-N | CC(C)(C)C[NH] + O=[C]CC=O | 99.5 |
| C-H | CC(C)(C)[CH]NC(=O)CC=O + hydrogen atom, [H] | 94.1 |
| C-H | CC(C)(C)CNC(=O)C[C]=O + hydrogen atom, [H] | 90.0 |
| C-H | CC(C)(C)CNC(=O)[CH]C=O + hydrogen atom, [H] | 89.8 |
| C-C | methyl radical, [CH3] + C[C](C)CNC(=O)CC=O | 88.7 |
| C-C | tert-butyl radical, C[C](C)C + [CH2]NC(=O)CC=O | 81.3 |
| C-C | CC(C)(C)CN[C]=O + [CH2]C=O | 81.1 |
| C-C | [CH2]C(=O)NCC(C)(C)C + formyl radical, [CH]=O | 80.6 |

COC(=O)c1cccc(P(C)(C)=O)c1:

| bond | radicals formed | bond dissociation enthalpy (kcal/mol) |
| --- | --- | --- |
| C-H | COC(=O)c1[c]ccc(P(C)(C)=O)c1 + hydrogen atom, [H] | 113.8 |
| C-H | COC(=O)c1c[c]cc(P(C)(C)=O)c1 + hydrogen atom, [H] | 113.0 |
| C-H | COC(=O)c1[c]c(P(C)(C)=O)ccc1 + hydrogen atom, [H] | 112.6 |
| C-H | COC(=O)c1cc[c]c(P(C)(C)=O)c1 + hydrogen atom, [H] | 112.2 |
| C-C | CO[C]=O + CP(C)(=O)c1c[c]ccc1 | 108.1 |
| C-H | [CH2]P(C)(=O)c1cccc(C(=O)OC)c1 + hydrogen atom, [H] | 103.0 |
| C-O | methoxy radical, C[O] + CP(C)(=O)c1cccc([C]=O)c1 | 101.1 |
| C-H | [CH2]OC(=O)c1cccc(P(C)(C)=O)c1 + hydrogen atom, [H] | 99.3 |
| C-P | COC(=O)c1c[c]ccc1 + C[P](C)=O | 97.7 |
| C-O | methyl radical, [CH3] + CP(C)(=O)c1cccc(C([O])=O)c1 | 88.2 |
| C-P | COC(=O)c1cccc([P](C)=O)c1 + methyl radical, [CH3] | 85.7 |

O=C(O)C(Nc1ccco1)C1CCC1:

| bond | radicals formed | bond dissociation enthalpy (kcal/mol) |
| --- | --- | --- |
| C-H | O=C(O)C(Nc1cc[c]o1)C1CCC1 + hydrogen atom, [H] | 120.8 |
| C-H | O=C(O)C(Nc1[c]cco1)C1CCC1 + hydrogen atom, [H] | 120.6 |
| C-H | O=C(O)C(Nc1c[c]co1)C1CCC1 + hydrogen atom, [H] | 119.6 |
| C-O | O=[C]C(Nc1ccco1)C1CCC1 + hydroxyl radical, [OH] | 110.1 |
| C-N | [NH]C(C(=O)O)C1CCC1 + [c]1ccco1 | 109.4 |
| C-H | O=C(O)C(Nc1ccco1)C1[CH]CC1 + hydrogen atom, [H] | 101.1 |
| C-H | O=C(O)C(Nc1ccco1)C1C[CH]C1 + hydrogen atom, [H] | 100.6 |
| C-H | O=C(O)C(Nc1ccco1)[C]1CCC1 + hydrogen atom, [H] | 99.5 |
| C-C | O=[C]O + [CH](Nc1ccco1)C1CCC1 | 84.6 |
| C-H | O=C(O)[C](Nc1ccco1)C1CCC1 + hydrogen atom, [H] | 81.5 |
| N-H | O=C(O)C([N]c1ccco1)C1CCC1 + hydrogen atom, [H] | 80.7 |
| C-C | O=C(O)[CH]Nc1ccco1 + [CH]1CCC1 | 71.1 |
| C-N | O=C(O)[CH]C1CCC1 + [NH]c1ccco1 | 55.2 |

CSc1ccc(Cl)nc1:

| bond | radicals formed | bond dissociation enthalpy (kcal/mol) |
| --- | --- | --- |
| C-H | CSc1c[c]c(Cl)nc1 + hydrogen atom, [H] | 114.3 |
| C-H | CSc1[c]cc(Cl)nc1 + hydrogen atom, [H] | 112.3 |
| C-H | CSc1[c]nc(Cl)cc1 + hydrogen atom, [H] | 107.3 |
| C-H | [CH2]Sc1ccc(Cl)nc1 + hydrogen atom, [H] | 94.4 |
| C-Cl | CSc1cc[c]nc1 + chlorine atom, [Cl] | 93.2 |
| C-S | C[S] + Clc1cc[c]cn1 | 87.2 |
| C-S | methyl radical, [CH3] + [S]c1ccc(Cl)nc1 | 67.5 |